Bond lengths and angles of CO/C(Cc1ccco1)=N\CC(N)=O (calculated, isolated molecules, atoms numbered as in the SMILES, hydrogens last):

| bond | length (Å) |
| --- | --- |
| C1-O2 | 1.426 |
| O2-C3 | 1.354 |
| C3-C4 | 1.502 |
| C4-C5 | 1.490 |
| C5:C6 | 1.356 |
| C6:C7 | 1.434 |
| C7:C8 | 1.353 |
| C8:O9 | 1.363 |
| C3=N10 | 1.268 |
| N10-C11 | 1.453 |
| C11-C12 | 1.517 |
| C12-N13 | 1.350 |
| C12=O14 | 1.217 |
| O9:C5 | 1.362 |
| C1-H15 | 1.084 |
| C1-H16 | 1.088 |
| C1-H17 | 1.089 |
| C4-H18 | 1.090 |
| C4-H19 | 1.088 |
| C6-H20 | 1.076 |
| C7-H21 | 1.075 |
| C8-H22 | 1.074 |
| C11-H23 | 1.092 |
| C11-H24 | 1.092 |
| N13-H25 | 1.004 |
| N13-H26 | 1.002 |

| angle | value (degrees) |
| --- | --- |
| C1-O2-C3 | 119.7 |
| O2-C3-C4 | 119.5 |
| O2-C3-N10 | 120.3 |
| C4-C3-N10 | 120.2 |
| C3-C4-C5 | 111.3 |
| C4-C5-C6 | 133.3 |
| C4-C5-O9 | 116.4 |
| C6-C5-O9 | 110.4 |
| C5-C6-C7 | 106.2 |
| C6-C7-C8 | 106.1 |
| C7-C8-O9 | 110.5 |
| C8-O9-C5 | 106.8 |
| C3-N10-C11 | 117.1 |
| N10-C11-C12 | 112.6 |